# Deprotonation enthalpies, calculated (gas phase, 298.15 K, from a machine-learned potential, ±0.5 kcal/mol)

## OCc1cscc1-c1ccccc1

ion formed: atom; deprotonation enthalpy (kcal/mol)
[O-]Cc1cscc1-c1ccccc1: O; 364.6

## OCc1cscc1C(F)(F)F

[O-]Cc1cscc1C(F)(F)F: O; 363.8

## OCc1cscc1C1CC1

[O-]Cc1cscc1C1CC1: O; 367.8

## OCc1cscc1CO

[O-]Cc1cscc1CO: O; 353.2

## OCc1cscc1Cl

[O-]Cc1cscc1Cl: O; 365.7

## OCc1cscc1F

[O-]Cc1cscc1F: O; 365.9

## Oc1cscc1C(F)(F)F

[O-]c1cscc1C(F)(F)F: O; 339.2